Tautomeric equilibria, calculated (gas phase, 298.15 K, machine-learned potential, ±1.9 kJ/mol)

tautomer A: tautomer B; ΔH (A to B) (kJ/mol); ΔG (A to B) (kJ/mol); B at equilibrium (%)
- CC(C)CCCCC(=O)O: CC(C)CCCC=C(O)O; 109.5; 107.9; <1
- CC(=O)Nc1cccc2cccc(P(C)C)c12: C=C(O)Nc1cccc2cccc(P(C)C)c12; 101.0; 103.7; <1
- CC(=O)Nc1cccc2cccc(P(C)C)c12: CC(O)=Nc1cccc2cccc(P(C)C)c12; 38.8; 40.1; <1
- CC(=O)Oc1coc(C)n1: C=C(O)Oc1coc(C)n1; 106.9; 109.9; <1
- CC(=O)Oc1coc(C)n1: C=C(O)OC1=COC(=C)N1; 233.8; 236.6; <1
- CC(=O)Oc1coc(C)n1: C=C1NC(OC(C)=O)=CO1; 117.7; 119.6; <1
- NC(=O)COC(=O)c1cccc(S)c1: NC(O)=COC(=O)C1=CC=CC(=S)C1; 203.8; 204.3; <1
- NC(=O)COC(=O)c1cccc(S)c1: NC(O)=COC(=O)c1cccc(S)c1; 102.0; 102.5; <1
- NC(=O)COC(=O)c1cccc(S)c1: N=C(O)COC(=O)c1cccc(S)c1; 48.2; 50.3; <1
- NC(=O)COC(=O)c1cccc(S)c1: N=C(O)COC(=O)C1=CC=CC(=S)C1; 152.3; 154.1; <1
- CC(C)c1nc(CO)c[nH]1: CC(C)c1ncc(CO)[nH]1; 3.0; 3.2; 22
- CC(C)c1nc(CO)c[nH]1: CC(C)=C1NC=C(CO)N1; 114.4; 109.0; <1
- NNc1ccc(B(O)O)[nH]1: NNC1=NC(B(O)O)=CC1; 24.0; 24.2; <1
- NNc1ccc(B(O)O)[nH]1: NN=C1CCC(B(O)O)=N1; 11.5; 11.5; <1
- NNc1ccc(B(O)O)[nH]1: NNC1=CCC(B(O)O)=N1; 69.6; 69.1; <1
- NNc1ccc(B(O)O)[nH]1: NN=C1CC=C(B(O)O)N1; 33.5; 33.6; <1